**Vibrations (computed, isolated molecules, harmonic)**

**C=C(C)CC(C)=S, C6H10S**

Harmonic vibrations (cm^-1): 16, 68, 134, 162, 184, 308, 367, 386, 446, 453, 561, 689, 776, 829, 919, 922, 981, 999, 1015, 1046, 1071, 1149, 1227, 1292, 1307, 1343, 1399, 1418, 1451, 1472, 1484, 1487, 1490, 1500, 1702, 3028, 3034, 3039, 3091, 3095, 3104, 3131, 3143, 3161, 3232
Zero-point energy: 90.2 kcal/mol
Entropy at 298.15 K (vibrations below 60 cm^-1 counted as 60): 385.9 J/(mol K)
Rotational constants (GHz): 3.537, 1.395, 1.154

**Cl[C@@H](Cc1ccco1)c1ccccc1, C12H11ClO**

Harmonic vibrations (cm^-1): 31, 35, 45, 91, 116, 183, 215, 262, 334, 352, 408, 416, 540, 574, 609, 625, 654, 704, 710, 746, 760, 785, 818, 842, 858, 879, 899, 926, 939, 972, 988, 1007, 1018, 1028, 1045, 1055, 1098, 1109, 1166, 1174, 1186, 1200, 1226, 1240, 1259, 1278, 1325, 1346, 1351, 1382, 1424, 1475, 1489, 1533, 1551, 1634, 1648, 1654, 3059, 3106, 3123, 3173, 3180, 3189, 3198, 3209, 3258, 3268, 3291
Zero-point energy: 124.8 kcal/mol
Entropy at 298.15 K (vibrations below 60 cm^-1 counted as 60): 460.9 J/(mol K)
Rotational constants (GHz): 0.746, 0.543, 0.370

**CSC[C@@H](C)OC(=O)CCl, C6H11ClO2S**

Harmonic vibrations (cm^-1): 33, 67, 87, 94, 129, 146, 183, 206, 228, 250, 266, 321, 398, 456, 470, 565, 697, 722, 779, 800, 846, 890, 929, 947, 980, 987, 995, 1074, 1138, 1163, 1196, 1210, 1246, 1282, 1344, 1362, 1385, 1396, 1419, 1453, 1461, 1476, 1496, 1500, 1506, 1818, 3042, 3045, 3048, 3096, 3096, 3110, 3131, 3137, 3138, 3150, 3158
Zero-point energy: 105.1 kcal/mol
Entropy at 298.15 K (vibrations below 60 cm^-1 counted as 60): 463.1 J/(mol K)
Rotational constants (GHz): 1.356, 0.568, 0.462

**CCOC(=S)CC(=O)OC, C6H10O3S**

Harmonic vibrations (cm^-1): 21, 45, 76, 95, 145, 162, 180, 190, 261, 282, 311, 369, 395, 544, 584, 619, 726, 790, 818, 894, 916, 982, 1038, 1079, 1134, 1184, 1185, 1189, 1201, 1225, 1281, 1301, 1343, 1382, 1406, 1434, 1456, 1479, 1496, 1497, 1504, 1509, 1521, 1805, 3055, 3063, 3068, 3077, 3111, 3135, 3144, 3146, 3151, 3184
Zero-point energy: 100.3 kcal/mol
Entropy at 298.15 K (vibrations below 60 cm^-1 counted as 60): 451.6 J/(mol K)
Rotational constants (GHz): 1.711, 0.629, 0.509

**CS[C@@H]1CN(O)CCO1, C5H11NO2S**

Harmonic vibrations (cm^-1): 69, 98, 142, 168, 214, 280, 285, 326, 370, 394, 468, 482, 547, 662, 743, 755, 827, 876, 930, 974, 980, 990, 1019, 1055, 1100, 1123, 1146, 1205, 1235, 1267, 1294, 1313, 1352, 1358, 1366, 1376, 1397, 1419, 1475, 1493, 1494, 1498, 1512, 2994, 2996, 3045, 3046, 3085, 3106, 3120, 3129, 3135, 3152, 3828
Zero-point energy: 105.4 kcal/mol
Entropy at 298.15 K (vibrations below 60 cm^-1 counted as 60): 401.5 J/(mol K)
Rotational constants (GHz): 2.621, 0.958, 0.818